Calculated positions (Å), molecules relaxed and distorted. Atoms in the order of the SMILES, hydrogens last

OB(O)/C=C/[C@@H](O)C(F)F:

Relaxed:
{"atoms": ["O", "B", "O", "C", "C", "C", "O", "C", "F", "F", "H", "H", "H", "H", "H", "H", "H"],
 "positions": [[1.968, -1.872, 1.541], [1.006, -2.191, 0.626], [1.002, -3.449, 0.111], [-0.093, -1.2, 0.128], [-0.049, 0.125, 0.299], [-1.093, 1.078, -0.209], [-1.551, 1.957, 0.794], [-0.556, 1.857, -1.396], [0.435, 2.69, -0.959], [-1.518, 2.638, -1.933], [1.879, -0.99, 1.902], [1.707, -3.987, 0.476], [-0.942, -1.61, -0.414], [0.781, 0.598, 0.819], [-1.962, 0.517, -0.554], [-0.871, 2.621, 0.945], [-0.144, 1.219, -2.175]]}

0.396 eV higher:
{"atoms": ["O", "B", "O", "C", "C", "C", "O", "C", "F", "F", "H", "H", "H", "H", "H", "H", "H"],
 "positions": [[1.997, -1.89, 1.58], [1.004, -2.201, 0.623], [1.026, -3.444, 0.071], [-0.106, -1.184, 0.137], [-0.038, 0.149, 0.365], [-1.083, 1.092, -0.177], [-1.569, 1.951, 0.757], [-0.559, 1.868, -1.425], [0.471, 2.694, -0.965], [-1.524, 2.651, -1.964], [1.9, -1.008, 1.89], [1.701, -3.978, 0.493], [-0.924, -1.59, -0.405], [0.765, 0.608, 0.846], [-1.965, 0.518, -0.534], [-0.842, 2.65, 0.993], [-0.171, 1.253, -2.174]]}

C=CC[C@@H](F)CC1CC1:

Relaxed:
{"atoms": ["C", "C", "C", "C", "F", "C", "C", "C", "C", "H", "H", "H", "H", "H", "H", "H", "H", "H", "H", "H", "H", "H"],
 "positions": [[2.242, -3.004, 1.216], [1.004, -2.517, 1.285], [0.68, -1.06, 1.377], [-0.17, -0.574, 0.219], [-1.363, -1.308, 0.22], [-0.521, 0.893, 0.302], [-1.332, 1.363, -0.874], [-1.285, 2.807, -1.272], [-0.618, 1.766, -2.132], [3.106, -2.352, 1.234], [2.424, -4.067, 1.147], [0.16, -3.196, 1.264], [1.601, -0.475, 1.401], [0.132, -0.854, 2.3], [0.32, -0.795, -0.733], [-1.06, 1.067, 1.237], [0.409, 1.467, 0.353], [-2.279, 0.858, -1.004], [-0.649, 3.462, -0.694], [-2.189, 3.265, -1.644], [-1.07, 1.525, -3.08], [0.463, 1.73, -2.121]]}

4.167 eV higher:
{"atoms": ["C", "C", "C", "C", "F", "C", "C", "C", "C", "H", "H", "H", "H", "H", "H", "H", "H", "H", "H", "H", "H", "H"],
 "positions": [[2.273, -2.86, 1.265], [1.036, -2.525, 1.137], [0.603, -1.087, 1.496], [-0.158, -0.552, 0.319], [-1.413, -1.221, 0.109], [-0.398, 0.759, 0.223], [-1.254, 1.367, -0.914], [-1.288, 2.833, -1.315], [-0.652, 1.767, -2.242], [3.059, -2.401, 1.247], [2.367, -4.011, 1.15], [0.163, -3.201, 1.198], [1.664, -0.49, 1.358], [-0.016, -0.929, 2.343], [0.209, -0.902, -0.771], [-1.097, 1.09, 1.148], [0.373, 1.576, 0.467], [-2.193, 0.861, -1.012], [-0.674, 3.423, -0.625], [-2.328, 3.385, -1.578], [-1.038, 1.296, -3.027], [0.42, 1.71, -2.106]]}